**Bond strengths, computed (isolated molecules, 298.15 K, ±0.6 kcal/mol)**

CC(=O)Nc1cc(CN)on1

bond	radicals formed	bond dissociation enthalpy (kcal/mol)
C-C	methyl radical ([CH3]) + NCc1cc(N[C]=O)no1	89.7
C-N	acetyl radical (C[C]=O) + [NH]c1cc(CN)on1	86.8
C-N	CC([NH])=O + NCc1c[c]no1	115.9
C-C	CC(=O)Nc1c[c]on1 + [CH2]N	104.1
C-N	[CH2]c1cc(NC(C)=O)no1 + amino radical ([NH2])	72.9
C-H	[CH2]C(=O)Nc1cc(CN)on1 + hydrogen atom ([H])	98.1
N-H	CC(=O)[N]c1cc(CN)on1 + hydrogen atom ([H])	102.3
C-H	CC(=O)Nc1[c]c(CN)on1 + hydrogen atom ([H])	122.1
C-H	CC(=O)Nc1cc([CH]N)on1 + hydrogen atom ([H])	80.6
N-H	CC(=O)Nc1cc(C[NH])on1 + hydrogen atom ([H])	101.3

COC(=O)c1cccnc1S(C)(=O)=O

bond	radicals formed	bond dissociation enthalpy (kcal/mol)
C-O	methyl radical ([CH3]) + CS(=O)(=O)c1ncccc1C([O])=O	90.6
C-O	methoxy radical (C[O]) + CS(=O)(=O)c1ncccc1[C]=O	100.7
C-C	CO[C]=O + CS(=O)(=O)c1[c]cccn1	104.9
C-S	COC(=O)c1[c]nccc1 + C[S](=O)=O	71.9
C-S	COC(=O)c1cccnc1[S](=O)=O + methyl radical ([CH3])	73.2
C-H	[CH2]OC(=O)c1cccnc1S(C)(=O)=O + hydrogen atom ([H])	100.2
C-H	COC(=O)c1[c]ccnc1S(C)(=O)=O + hydrogen atom ([H])	114.2
C-H	COC(=O)c1c[c]cnc1S(C)(=O)=O + hydrogen atom ([H])	114.2
C-H	COC(=O)c1cc[c]nc1S(C)(=O)=O + hydrogen atom ([H])	108.8
C-H	[CH2]S(=O)(=O)c1ncccc1C(=O)OC + hydrogen atom ([H])	105.0

C=C(O)CP(C)C

bond	radicals formed	bond dissociation enthalpy (kcal/mol)
C-O	C=[C]CP(C)C + hydroxyl radical ([OH])	108.9
C-C	C=[C]O + [CH2]P(C)C	97.2
C-P	[CH2]C(=C)O + C[P]C	61.4
C-P	C=C(O)C[P]C + methyl radical ([CH3])	74.6
C-H	[CH]=C(O)CP(C)C + hydrogen atom ([H])	113.5
O-H	C=C([O])CP(C)C + hydrogen atom ([H])	84.0
C-H	C=C(O)[CH]P(C)C + hydrogen atom ([H])	85.0
C-H	[CH2]P(C)CC(=C)O + hydrogen atom ([H])	98.0

CCc1cc(NC(C)=O)cc(C(=O)OC)c1

bond	radicals formed	bond dissociation enthalpy (kcal/mol)
C-C	methyl radical ([CH3]) + [CH2]c1cc(NC(C)=O)cc(C(=O)OC)c1	78.1
C-C	ethyl radical ([CH2]C) + COC(=O)c1c[c]cc(NC(C)=O)c1	102.8
C-N	CCc1c[c]cc(C(=O)OC)c1 + CC([NH])=O	110.3
C-N	CCc1cc([NH])cc(C(=O)OC)c1 + acetyl radical (C[C]=O)	83.9
C-C	CCc1cc(N[C]=O)cc(C(=O)OC)c1 + methyl radical ([CH3])	88.1
C-C	CCc1c[c]cc(NC(C)=O)c1 + CO[C]=O	108.3
C-O	CCc1cc([C]=O)cc(NC(C)=O)c1 + methoxy radical (C[O])	100.7
C-O	CCc1cc(NC(C)=O)cc(C([O])=O)c1 + methyl radical ([CH3])	87.6
C-H	[CH2]Cc1cc(NC(C)=O)cc(C(=O)OC)c1 + hydrogen atom ([H])	101.9
C-H	C[CH]c1cc(NC(C)=O)cc(C(=O)OC)c1 + hydrogen atom ([H])	88.1
C-H	CCc1[c]c(NC(C)=O)cc(C(=O)OC)c1 + hydrogen atom ([H])	113.0
N-H	CCc1cc([N]C(C)=O)cc(C(=O)OC)c1 + hydrogen atom ([H])	97.3
C-H	[CH2]C(=O)Nc1cc(CC)cc(C(=O)OC)c1 + hydrogen atom ([H])	97.9
C-H	CCc1cc(NC(C)=O)[c]c(C(=O)OC)c1 + hydrogen atom ([H])	114.5
C-H	[CH2]OC(=O)c1cc(CC)cc(NC(C)=O)c1 + hydrogen atom ([H])	99.1
C-H	CCc1[c]c(C(=O)OC)cc(NC(C)=O)c1 + hydrogen atom ([H])	114.3